# Bonds broken and formed, computed (gas phase, 298.15 K, bond dissociation enthalpies in kJ/mol, ±2 kJ/mol)

CC(C)(C)C1CCCCC1F + ClCl → CC(C)(C)Cl + FC1CCCCC1Cl
Broken: C-C in CC(C)(C)C1CCCCC1F 348.6, Cl-Cl in ClCl 242.0
Formed: C-Cl in CC(C)(C)Cl 357.3, C-Cl in FC1CCCCC1Cl 356.0
ΔH = 590.6 - 713.3 = -122.7 kJ/mol